# Effects of one substituent (computed, isolated molecules, 298.15 K, from a machine-learned potential, ±0.02 eV)

## Deprotonation enthalpy

substituent: molecule, product, deprotonation enthalpy (eV)
carboxy: CC(=O)CCC(=O)C(=O)O, CC(=O)C[CH-]C(=O)C(=O)O, 14.677
4-cyanophenyl: CC(=O)CCC(=O)c1ccc(C#N)cc1, CC(=O)C[CH-]C(=O)c1ccc(C#N)cc1, 14.814
formyl: CC(=O)CCC(=O)C=O, CC(=O)C[CH-]C(=O)C=O, 14.857
chloro: CC(=O)CCC(=O)Cl, CC(=O)C[CH-]C(=O)Cl, 14.888
dimethylphosphino: CC(=O)CCC(=O)P(C)C, CC(=O)C[CH-]C(=O)P(C)C, 15.118
hydroxymethyl: CC(=O)CCC(=O)CO, CC(=O)C[CH-]C(=O)CO, 15.138
H: CC(=O)CCC=O, CC(=O)C[CH-]C=O, 15.368
2-hydroxyethyl: CC(=O)CCC(=O)CCO, CC(=O)C[CH-]C(=O)CCO, 15.368
fluoro: CC(=O)CCC(=O)F, CC(=O)C[CH-]C(=O)F, 15.520
methoxy: COC(=O)CCC(C)=O, COC(=O)[CH-]CC(C)=O, 15.724
amino: CC(=O)CCC(N)=O, CC(=O)C[CH-]C(N)=O, 15.842
dimethylamino: CC(=O)CCC(=O)N(C)C, CC(=O)C[CH-]C(=O)N(C)C, 15.854
hydroxy: CC(=O)CCC(=O)O, CC(=O)C[CH-]C(=O)O, 15.902

## Hydration of the carbonyl group with O

substituent: molecule, product, reaction enthalpy (eV)
H: CS(=O)(=O)CCCC=O, CS(=O)(=O)CCCC(O)O, -0.357
4-pyridyl: CS(=O)(=O)CC(CC=O)c1ccncc1, CS(=O)(=O)CC(CC(O)O)c1ccncc1, -0.331
bromo: CS(=O)(=O)CC(Br)CC=O, CS(=O)(=O)CC(Br)CC(O)O, -0.325
propynyl: CC#CC(CC=O)CS(C)(=O)=O, CC#CC(CC(O)O)CS(C)(=O)=O, -0.321
methyl: CC(CC=O)CS(C)(=O)=O, CC(CC(O)O)CS(C)(=O)=O, -0.318
aminomethyl: CS(=O)(=O)CC(CN)CC=O, CS(=O)(=O)CC(CN)CC(O)O, -0.305
phenyl: CS(=O)(=O)CC(CC=O)c1ccccc1, CS(=O)(=O)CC(CC(O)O)c1ccccc1, -0.292
dimethylphosphino: CP(C)C(CC=O)CS(C)(=O)=O, CP(C)C(CC(O)O)CS(C)(=O)=O, -0.284
hydroxy: CS(=O)(=O)CC(O)CC=O, CS(=O)(=O)CC(O)CC(O)O, -0.279

## Proton affinity

substituent: molecule, product, proton affinity (eV)
nitro: C=C(C)CP[N+](=O)[O-], C=C(C)C[PH2+][N+](=O)[O-], 8.066
H: C=C(C)CP, C=C(C)C[PH3+], 8.980
hydroxy: C=C(C)CPO, C=C(C)C[PH2+]O, 9.246
propargyl: C#CCPCC(=C)C, C#CC[PH2+]CC(=C)C, 9.359
dihydroxyboryl: C=C(C)CPB(O)O, C=C(C)C[PH2+]B(O)O, 9.435
allyl: C=CCPCC(=C)C, C=CC[PH2+]CC(=C)C, 9.537
2-oxopropyl: C=C(C)CPCC(C)=O, C=C(C)C[PH2+]CC(C)=O, 9.541
4-aminophenyl: C=C(C)CPc1ccc(N)cc1, C=C(C)C[PH2+]c1ccc(N)cc1, 9.910